Calculated enthalpies of homolysis (isolated molecules, 298.15 K, some bonds left out, ±2 kJ/mol)

**Nc1cccnc1O**

bond: radicals formed | enthalpy of homolysis (kJ/mol)
O-H: Nc1cccnc1[O] + hydrogen atom, [H] | 356.4
N-H: [NH]c1cccnc1O + hydrogen atom, [H] | 372.2
C-N: amino radical, [NH2] + Oc1[c]cccn1 | 444.7
C-H: Nc1cc[c]nc1O + hydrogen atom, [H] | 459.9
C-H: Nc1[c]ccnc1O + hydrogen atom, [H] | 474.0
C-H: Nc1c[c]cnc1O + hydrogen atom, [H] | 477.5
C-O: Nc1[c]nccc1 + hydroxyl radical, [OH] | 479.1

**CC#CCC(=O)OOC**

O-O: CC#CCC([O])=O + methoxy radical, C[O] | 150.1
C-O: CC#CCC(=O)O[O] + methyl radical, [CH3] | 310.6
C-O: CC#CC[C]=O + CO[O] | 321.2
C-H: CC#C[CH]C(=O)OOC + hydrogen atom, [H] | 353.2
C-H: [CH2]C#CCC(=O)OOC + hydrogen atom, [H] | 382.3
C-C: [C]#CC + [CH2]C(=O)OOC | 494.8
C-C: methyl radical, [CH3] + [C]#CCC(=O)OOC | 529.6

**COC(=O)C1CCC([N+](=O)[O-])CC1**

C-N: COC(=O)C1CC[CH]CC1 + O=[N+][O-] | 263.1
C-O: methyl radical, [CH3] + [O]C(=O)C1CCC([N+](=O)[O-])CC1 | 369.2
C-H: COC(=O)[C]1CCC([N+](=O)[O-])CC1 + hydrogen atom, [H] | 384.4
C-C: CO[C]=O + O=[N+]([O-])C1CC[CH]CC1 | 387.8
C-H: COC(=O)C1CC[C]([N+](=O)[O-])CC1 + hydrogen atom, [H] | 395.0
C-H: [CH2]OC(=O)C1CCC([N+](=O)[O-])CC1 + hydrogen atom, [H] | 416.5
C-H: COC(=O)C1[CH]CC([N+](=O)[O-])CC1 + hydrogen atom, [H] | 418.8
C-O: methoxy radical, C[O] + O=[C]C1CCC([N+](=O)[O-])CC1 | 421.4
C-H: COC(=O)C1C[CH]C([N+](=O)[O-])CC1 + hydrogen atom, [H] | 421.7